Distorted molecules, computed positions (Å), relaxed positions (Å), forces (kcal/mol/Å, ±0.2) and work on the way back, half of force times distance (kcal/mol). Atoms in the order of the SMILES, hydrogens last

NCN(C=O)CCCl:

atom x y z x0 y0 z0 Fx Fy Fz work
N1 -1.019 -2.138 0.408 -1.105 -2.190 0.379 -309.9 -146.2 -2.3 17.2
C2 -0.027 -1.518 0.136 0.135 -1.510 0.101 359.4 113.7 -96.1 31.2
N3 -0.079 -0.226 -0.661 0.025 -0.162 -0.444 -201.1 -118.5 761.6 68.4
C4 0.226 0.063 -1.634 0.255 0.093 -1.754 176.8 135.7 -710.7 47.2
O5 0.202 1.159 -2.240 0.146 1.189 -2.270 11.6 8.6 15.1 -0.4
C6 -0.304 0.907 0.341 -0.399 0.935 0.401 -20.0 -18.8 58.4 2.4
C7 0.883 1.840 0.660 0.729 1.886 0.742 -114.0 -44.2 199.0 15.9
Cl8 2.106 1.055 1.732 1.996 1.071 1.702 1.3 -0.8 -14.4 0.1
H9 -1.644 -2.234 -0.500 -1.703 -2.210 -0.435 29.6 -7.1 61.6 1.0
H10 -1.632 -1.838 1.164 -1.616 -1.748 1.130 9.0 -0.6 -4.0 0.1
H11 0.816 -2.032 -0.480 0.700 -2.095 -0.623 -42.3 -7.0 -7.1 3.2
H12 0.772 -1.448 0.918 0.717 -1.462 1.018 -32.1 26.7 10.1 1.2
H13 0.405 -0.854 -2.286 0.558 -0.802 -2.317 12.1 8.4 -0.5 1.2
H14 -1.073 1.542 0.020 -1.166 1.508 -0.122 -20.9 21.1 -28.2 2.6
H15 -0.834 0.523 1.358 -0.831 0.523 1.311 40.7 5.7 -51.4 1.3
H16 1.252 2.224 -0.120 1.198 2.260 -0.161 73.8 67.4 -134.2 2.0
H17 0.420 2.675 1.445 0.362 2.715 1.341 25.9 -44.0 -56.9 1.3

Sum of the work: 196.0 kcal/mol. Energy above the relaxed shape: 164.2 kcal/mol

C=CC/C=C/OCC(=C)N:

atom x y z x0 y0 z0 Fx Fy Fz work
C1 4.173 -0.666 -1.362 4.220 -0.649 -1.363 43.6 19.0 -17.5 1.2
C2 3.034 -1.220 -1.049 3.060 -1.216 -1.033 -13.5 -4.3 -2.0 -0.2
C3 1.778 -0.999 -1.807 1.777 -1.017 -1.785 -12.9 -24.3 15.4 0.4
C4 0.751 -0.384 -0.921 0.724 -0.370 -0.931 -19.1 27.4 10.1 0.4
C5 -0.416 -0.966 -0.616 -0.414 -0.997 -0.625 9.7 -33.0 -17.4 0.6
O6 -1.427 -0.515 0.150 -1.438 -0.539 0.139 -8.9 -47.0 -16.0 0.7
C7 -1.268 0.707 0.704 -1.262 0.759 0.695 -4.6 65.7 4.1 1.7
C8 -2.478 1.059 1.522 -2.463 1.071 1.531 21.2 -12.9 -0.5 0.1
C9 -3.073 2.240 1.451 -3.093 2.246 1.431 -8.7 19.2 -10.6 0.3
N10 -2.756 0.091 2.468 -2.756 0.082 2.468 9.2 -17.3 -0.7 0.1
H11 5.097 -0.839 -0.838 5.115 -0.814 -0.781 -0.2 -4.4 9.8 0.2
H12 4.327 -0.018 -2.222 4.299 -0.005 -2.230 -10.2 -1.2 0.2 0.1
H13 2.979 -1.853 -0.191 3.005 -1.850 -0.155 -2.9 -8.5 10.4 0.1
H14 1.401 -1.973 -2.145 1.404 -1.982 -2.138 -0.2 2.4 -1.0 0.0
H15 1.959 -0.412 -2.678 1.976 -0.406 -2.668 4.1 13.1 -14.6 0.0
H16 0.938 0.627 -0.538 0.939 0.621 -0.555 3.1 -10.2 -4.4 0.1
H17 -0.635 -1.980 -0.999 -0.633 -1.988 -0.997 0.8 16.6 6.3 -0.1
H18 -1.159 1.477 -0.074 -1.149 1.498 -0.098 1.1 -1.9 1.0 0.0
H19 -0.373 0.751 1.309 -0.360 0.759 1.315 7.9 -2.1 10.0 0.1
H20 -2.743 2.983 0.723 -2.763 2.981 0.714 -3.1 -6.6 6.8 0.0
H21 -3.921 2.478 2.081 -3.923 2.498 2.074 3.0 1.2 -0.4 0.0
H22 -3.652 0.178 2.869 -3.671 0.168 2.878 -22.5 4.1 13.1 0.3
H23 -2.630 -0.859 2.142 -2.596 -0.847 2.114 3.5 4.7 -1.9 0.1

Sum of the work: 6.1 kcal/mol. Energy above the relaxed shape: 5.9 kcal/mol

CC(C)/C=C/c1cccc(C(=O)O)c1:

atom x y z x0 y0 z0 Fx Fy Fz work
C1 -0.864 -3.100 -1.745 -0.889 -3.281 -1.770 44.0 -148.4 -12.9 13.0
C2 0.231 -2.835 -0.689 0.217 -2.885 -0.793 30.9 27.5 -196.6 9.3
C3 1.665 -3.168 -1.376 1.588 -3.233 -1.372 -306.1 -126.8 -247.6 15.4
C4 0.042 -1.434 -0.624 0.140 -1.422 -0.482 24.7 85.3 183.6 14.8
C5 -0.033 -0.929 0.707 -0.069 -0.918 0.738 -11.7 17.6 -15.6 0.1
C6 -0.121 0.597 1.184 -0.142 0.506 1.091 -4.1 -135.7 -249.0 17.8
C7 -0.058 0.884 2.401 -0.126 0.875 2.440 -12.5 5.9 239.5 5.1
C8 -0.183 2.207 2.830 -0.173 2.209 2.825 4.1 25.9 12.0 0.0
C9 -0.309 3.183 1.786 -0.240 3.210 1.866 19.0 51.0 223.5 10.3
C10 -0.356 2.814 0.562 -0.268 2.854 0.517 6.5 15.2 -142.0 3.8
C11 -0.353 3.812 -0.549 -0.351 3.875 -0.557 -7.5 140.4 606.2 2.0
O12 -0.377 3.653 -1.556 -0.406 3.632 -1.736 -6.9 -100.1 -608.6 55.9
O13 -0.402 5.178 0.024 -0.358 5.139 -0.083 10.7 -1.7 -61.8 3.6
C14 -0.254 1.533 0.132 -0.223 1.520 0.134 -10.8 -33.2 -5.9 0.0
H15 -0.763 -4.291 -1.958 -0.825 -4.342 -2.012 -8.6 50.2 5.5 -1.2
H16 -1.854 -3.045 -1.472 -1.875 -3.080 -1.353 -48.5 16.6 27.9 1.9
H17 -0.776 -2.741 -2.733 -0.793 -2.718 -2.700 16.2 26.5 -18.3 -0.1
H18 0.077 -3.367 0.120 0.077 -3.439 0.139 -16.7 -51.6 95.4 2.8
H19 2.300 -3.014 -0.817 2.386 -2.966 -0.683 269.3 73.7 224.0 28.4
H20 1.688 -4.369 -1.636 1.656 -4.300 -1.585 -2.7 66.8 14.5 2.7
H21 1.714 -2.655 -2.389 1.751 -2.694 -2.307 4.1 -10.1 34.6 1.7
H22 0.257 -0.678 -1.314 0.277 -0.754 -1.329 1.0 5.8 -39.9 0.1
H23 -0.101 -1.662 1.567 -0.180 -1.608 1.569 2.6 19.5 -25.0 0.4
H24 -0.097 0.032 3.245 -0.071 0.101 3.195 10.4 43.1 -48.1 2.8
H25 -0.135 2.487 3.957 -0.156 2.467 3.875 -3.3 -10.0 -53.8 2.3
H26 -0.257 4.228 2.234 -0.277 4.250 2.152 -8.7 -29.2 -36.0 1.2
H27 -0.329 5.727 -0.834 -0.412 5.708 -0.859 -5.7 -23.4 49.5 -0.2
H28 -0.392 1.328 -0.984 -0.260 1.293 -0.922 10.3 -1.0 44.6 2.1

Sum of the work: 196.0 kcal/mol. Energy above the relaxed shape: 178.3 kcal/mol